# Computed enthalpies of isomers (gas phase, 298.15 K)

## C9H15NO3 (±0.2 kcal/mol)

isomer                 relative enthalpy (kcal/mol)
COCCC(=O)O/N=C/C1CCC1  0.0
COCCC(=O)O/N=C\C1CCC1  0.9

## C6H2F3NO2 (±0.5 kcal/mol)

isomer                 relative enthalpy (kcal/mol)
N#Cc1coc(OC(F)(F)F)c1  0.0
N#Cc1ccc(OC(F)(F)F)o1  1.8

## C6H13NO2Si (±0.2 kcal/mol)

isomer                   relative enthalpy (kcal/mol)
C[Si](C)(C)/C=N/CC(=O)O  0.0
C[Si](C)(C)/C=N\CC(=O)O  2.5